Effects of one substituent, computed (gas phase, 298.15 K, ±3 kJ/mol):

Bond dissociation enthalpy

substituent	molecule	product	bond dissociation enthalpy (kJ/mol)
isopropyl	CCc1cccc(S(=O)(=O)NCC(C)C)c1	CCc1cc[c]c(S(=O)(=O)NCC(C)C)c1 + [H]	479.3
bromo	CCc1cccc(S(=O)(=O)NCBr)c1	CCc1cc[c]c(S(=O)(=O)NCBr)c1 + [H]	479.6
ethyl	CCCNS(=O)(=O)c1cccc(CC)c1	CCCNS(=O)(=O)c1[c]ccc(CC)c1 + [H]	479.2
acetoxy	CCc1cccc(S(=O)(=O)NCOC(C)=O)c1	CCc1cc[c]c(S(=O)(=O)NCOC(C)=O)c1 + [H]	479.9
carbamoyl	CCc1cccc(S(=O)(=O)NCC(N)=O)c1	CCc1cc[c]c(S(=O)(=O)NCC(N)=O)c1 + [H]	477.8
carboxy	CCc1cccc(S(=O)(=O)NCC(=O)O)c1	CCc1cc[c]c(S(=O)(=O)NCC(=O)O)c1 + [H]	480.2
methoxycarbonyl	CCc1cccc(S(=O)(=O)NCC(=O)OC)c1	CCc1cc[c]c(S(=O)(=O)NCC(=O)OC)c1 + [H]	480.6
amino	CCc1cccc(S(=O)(=O)NCN)c1	CCc1cc[c]c(S(=O)(=O)NCN)c1 + [H]	479.2
formyl	CCc1cccc(S(=O)(=O)NCC=O)c1	CCc1cc[c]c(S(=O)(=O)NCC=O)c1 + [H]	479.7
acetamido	CCc1cccc(S(=O)(=O)NCNC(C)=O)c1	CCc1cc[c]c(S(=O)(=O)NCNC(C)=O)c1 + [H]	480.3
methoxy	CCc1cccc(S(=O)(=O)NCOC)c1	CCc1cc[c]c(S(=O)(=O)NCOC)c1 + [H]	478.8
H	CCc1cccc(S(=O)(=O)NC)c1	CCc1cc[c]c(S(=O)(=O)NC)c1 + [H]	479.0
trifluoromethyl	CCc1cccc(S(=O)(=O)NCC(F)(F)F)c1	CCc1cc[c]c(S(=O)(=O)NCC(F)(F)F)c1 + [H]	480.6
hydroxymethyl	CCc1cccc(S(=O)(=O)NCCO)c1	CCc1cc[c]c(S(=O)(=O)NCCO)c1 + [H]	481.8
methylthio	CCc1cccc(S(=O)(=O)NCSC)c1	CCc1cc[c]c(S(=O)(=O)NCSC)c1 + [H]	479.6
methyl	CCNS(=O)(=O)c1cccc(CC)c1	CCNS(=O)(=O)c1[c]ccc(CC)c1 + [H]	479.1
dimethylamino	CCc1cccc(S(=O)(=O)NCN(C)C)c1	CCc1cc[c]c(S(=O)(=O)NCN(C)C)c1 + [H]	478.6
hydroxy	CCc1cccc(S(=O)(=O)NCO)c1	CCc1cc[c]c(S(=O)(=O)NCO)c1 + [H]	480.6
fluoro	CCc1cccc(S(=O)(=O)NCF)c1	CCc1cc[c]c(S(=O)(=O)NCF)c1 + [H]	480.2
methylsulfonyl	CCc1cccc(S(=O)(=O)NCS(C)(=O)=O)c1	CCc1cc[c]c(S(=O)(=O)NCS(C)(=O)=O)c1 + [H]	479.2
chloro	CCc1cccc(S(=O)(=O)NCCl)c1	CCc1cc[c]c(S(=O)(=O)NCCl)c1 + [H]	479.6
nitro	CCc1cccc(S(=O)(=O)NC[N+](=O)[O-])c1	CCc1cc[c]c(S(=O)(=O)NC[N+](=O)[O-])c1 + [H]	481.2
cyano	CCc1cccc(S(=O)(=O)NCC#N)c1	CCc1cc[c]c(S(=O)(=O)NCC#N)c1 + [H]	479.2
mercapto	CCc1cccc(S(=O)(=O)NCS)c1	CCc1cc[c]c(S(=O)(=O)NCS)c1 + [H]	479.7
acetyl	CCc1cccc(S(=O)(=O)NCC(C)=O)c1	CCc1cc[c]c(S(=O)(=O)NCC(C)=O)c1 + [H]	479.9
cyclopropyl	CCc1cccc(S(=O)(=O)NCC2CC2)c1	CCc1cc[c]c(S(=O)(=O)NCC2CC2)c1 + [H]	479.3
aminomethyl	CCc1cccc(S(=O)(=O)NCCN)c1	CCc1cc[c]c(S(=O)(=O)NCCN)c1 + [H]	479.9
tert-butyl	CCc1cccc(S(=O)(=O)NCC(C)(C)C)c1	CCc1cc[c]c(S(=O)(=O)NCC(C)(C)C)c1 + [H]	479.1
ethynyl	C#CCNS(=O)(=O)c1cccc(CC)c1	C#CCNS(=O)(=O)c1[c]ccc(CC)c1 + [H]	481.4
vinyl	C=CCNS(=O)(=O)c1cccc(CC)c1	C=CCNS(=O)(=O)c1[c]ccc(CC)c1 + [H]	479.4

substituent	molecule	product	bond dissociation enthalpy (kJ/mol)
tert-butyl	CC(C)c1ccc2cc(C(C)(C)C)oc2c1	CC(C)c1ccc2[c]c(C(C)(C)C)oc2c1 + [H]	500.8
amino	CC(C)c1ccc2cc(N)oc2c1	CC(C)c1ccc2[c]c(N)oc2c1 + [H]	505.2
phenyl	CC(C)c1ccc2cc(-c3ccccc3)oc2c1	CC(C)c1ccc2[c]c(-c3ccccc3)oc2c1 + [H]	500.5
methoxy	COc1cc2ccc(C(C)C)cc2o1	COc1[c]c2ccc(C(C)C)cc2o1 + [H]	505.7
trifluoromethyl	CC(C)c1ccc2cc(C(F)(F)F)oc2c1	CC(C)c1ccc2[c]c(C(F)(F)F)oc2c1 + [H]	506.8
hydroxymethyl	CC(C)c1ccc2cc(CO)oc2c1	CC(C)c1ccc2[c]c(CO)oc2c1 + [H]	502.6
mercapto	CC(C)c1ccc2cc(S)oc2c1	CC(C)c1ccc2[c]c(S)oc2c1 + [H]	504.0
nitro	CC(C)c1ccc2cc([N+](=O)[O-])oc2c1	CC(C)c1ccc2[c]c([N+](=O)[O-])oc2c1 + [H]	510.5
acetamido	CC(=O)Nc1cc2ccc(C(C)C)cc2o1	CC(=O)Nc1[c]c2ccc(C(C)C)cc2o1 + [H]	508.7
methylsulfonyl	CC(C)c1ccc2cc(S(C)(=O)=O)oc2c1	CC(C)c1ccc2[c]c(S(C)(=O)=O)oc2c1 + [H]	509.3
methylthio	CSc1cc2ccc(C(C)C)cc2o1	CSc1[c]c2ccc(C(C)C)cc2o1 + [H]	503.6
carboxy	CC(C)c1ccc2cc(C(=O)O)oc2c1	CC(C)c1ccc2[c]c(C(=O)O)oc2c1 + [H]	505.6
ethyl	CCc1cc2ccc(C(C)C)cc2o1	CCc1[c]c2ccc(C(C)C)cc2o1 + [H]	501.6
bromo	CC(C)c1ccc2cc(Br)oc2c1	CC(C)c1ccc2[c]c(Br)oc2c1 + [H]	506.9
chloro	CC(C)c1ccc2cc(Cl)oc2c1	CC(C)c1ccc2[c]c(Cl)oc2c1 + [H]	507.4
ethynyl	C#Cc1cc2ccc(C(C)C)cc2o1	C#Cc1[c]c2ccc(C(C)C)cc2o1 + [H]	504.4
methyl	Cc1cc2ccc(C(C)C)cc2o1	Cc1[c]c2ccc(C(C)C)cc2o1 + [H]	501.9
carbamoyl	CC(C)c1ccc2cc(C(N)=O)oc2c1	CC(C)c1ccc2[c]c(C(N)=O)oc2c1 + [H]	508.1
fluoro	CC(C)c1ccc2cc(F)oc2c1	CC(C)c1ccc2[c]c(F)oc2c1 + [H]	510.3
methoxycarbonyl	COC(=O)c1cc2ccc(C(C)C)cc2o1	COC(=O)c1[c]c2ccc(C(C)C)cc2o1 + [H]	505.7
vinyl	C=Cc1cc2ccc(C(C)C)cc2o1	C=Cc1[c]c2ccc(C(C)C)cc2o1 + [H]	502.5
isopropyl	CC(C)c1ccc2cc(C(C)C)oc2c1	CC(C)c1ccc2[c]c(C(C)C)oc2c1 + [H]	501.3
cyano	CC(C)c1ccc2cc(C#N)oc2c1	CC(C)c1ccc2[c]c(C#N)oc2c1 + [H]	506.2
cyclopropyl	CC(C)c1ccc2cc(C3CC3)oc2c1	CC(C)c1ccc2[c]c(C3CC3)oc2c1 + [H]	502.7
aminomethyl	CC(C)c1ccc2cc(CN)oc2c1	CC(C)c1ccc2[c]c(CN)oc2c1 + [H]	501.8
hydroxy	CC(C)c1ccc2cc(O)oc2c1	CC(C)c1ccc2[c]c(O)oc2c1 + [H]	509.4
formyl	CC(C)c1ccc2cc(C=O)oc2c1	CC(C)c1ccc2[c]c(C=O)oc2c1 + [H]	504.8
dimethylamino	CC(C)c1ccc2cc(N(C)C)oc2c1	CC(C)c1ccc2[c]c(N(C)C)oc2c1 + [H]	503.9
H	CC(C)c1ccc2ccoc2c1	CC(C)c1ccc2[c]coc2c1 + [H]	502.3
acetyl	CC(=O)c1cc2ccc(C(C)C)cc2o1	CC(=O)c1[c]c2ccc(C(C)C)cc2o1 + [H]	506.2
acetoxy	CC(=O)Oc1cc2ccc(C(C)C)cc2o1	CC(=O)Oc1[c]c2ccc(C(C)C)cc2o1 + [H]	506.2

Proton affinity

substituent	molecule	product	proton affinity (kJ/mol)
cyanomethyl	CS(=O)(=O)COC(=O)OCCC#N	CS(=O)(=O)COC(=[OH+])OCCC#N	836.2
methyl	CCOC(=O)OCS(C)(=O)=O	CCOC(=[OH+])OCS(C)(=O)=O	838.4
isopropenyl	C=C(C)COC(=O)OCS(C)(=O)=O	C=C(C)COC(=[OH+])OCS(C)(=O)=O	843.3
cyclobutyl	CS(=O)(=O)COC(=O)OCC1CCC1	CS(=O)(=O)COC(=[OH+])OCC1CCC1	846.1
hydroxymethyl	CS(=O)(=O)COC(=O)OCCO	CS(=O)(=O)COC(=[OH+])OCCO	855.9
tert-butyl	CC(C)(C)COC(=O)OCS(C)(=O)=O	CC(C)(C)COC(=[OH+])OCS(C)(=O)=O	845.0
amino	CS(=O)(=O)COC(=O)OCN	CS(=O)(=O)COC(=[OH+])OCN	853.9
H	COC(=O)OCS(C)(=O)=O	COC(=[OH+])OCS(C)(=O)=O	830.2